Reaction energies (computed, isolated molecules, 298.15 K, ±0.7 kcal/mol)

reaction: reaction enthalpy (kcal/mol)
CSc1ccc(S)cn1 + O[N+](=O)[O-] = CSc1ccc(S)c([N+](=O)[O-])n1 + O: -27.2
CSc1ccc(S)cn1 + O[N+](=O)[O-] = CSc1ncc(S)cc1[N+](=O)[O-] + O: -25.8